# Tautomeric equilibria, computed (gas phase, 298.15 K, ±1.9 kJ/mol)

| tautomer A | tautomer B | ΔH (A to B) (kJ/mol) | ΔG (A to B) (kJ/mol) | B at equilibrium (%) |
| --- | --- | --- | --- | --- |
| NCc1cccc(C(=O)CC=O)c1 | NCc1cccc(C(O)=CC=O)c1 | -15.1 | -10.4 | 99 |
| NCc1cccc(C(=O)CC=O)c1 | NCc1cccc(C(=O)C=CO)c1 | 17.3 | 18.2 | <1 |
| CC(=O)CC(N)CC(C)C | C=C(O)CC(N)CC(C)C | 40.9 | 46.0 | <1 |
| CC(=O)CC(N)CC(C)C | CC(O)=CC(N)CC(C)C | 30.0 | 34.6 | <1 |
| CC(=O)Oc1cnc(Cc2ccccc2)cn1 | C=C(O)Oc1cnc(Cc2ccccc2)cn1 | 90.1 | 94.4 | <1 |
| CC(=O)Oc1cnc(Cc2ccccc2)cn1 | C=C(O)OC1=CNC(=Cc2ccccc2)C=N1 | 179.9 | 183.7 | <1 |
| CC(=O)Oc1cnc(Cc2ccccc2)cn1 | CC(=O)OC1=CNC(=Cc2ccccc2)C=N1 | 78.5 | 78.3 | <1 |
| CC(=O)OCC(CN)CF | C=C(O)OCC(CN)CF | 108.5 | 110.2 | <1 |
| N#CCC(CC=O)Cc1ccc([N+](=O)[O-])cc1 | N#CCC(C=CO)Cc1ccc([N+](=O)[O-])cc1 | 37.7 | 36.9 | <1 |
| Nc1cc[nH]c(=O)n1 | Nc1ccnc(=O)[nH]1 | 30.7 | 30.8 | <1 |
| Nc1cc[nH]c(=O)n1 | Nc1ccnc(O)n1 | -2.1 | -0.5 | 55 |
| Nc1cc[nH]c(=O)n1 | N=c1ccnc(O)[nH]1 | 49.3 | 51.2 | <1 |
| Nc1cc[nH]c(=O)n1 | N=c1cc[nH]c(=O)[nH]1 | 3.5 | 4.4 | 15 |